Calculated positions (Å), relaxed molecules. Atoms in no particular order

18
C6H6F3NO2
H -0.722 0.735 -1.245
C 1.365 1.061 -1.095
C -0.745 -1.796 -0.661
H -0.324 -1.970 -1.649
H 1.093 -1.160 0.190
H 1.361 2.093 -1.436
N -0.610 0.745 1.751
F 1.664 0.249 -2.143
H -0.812 -2.728 -0.105
O -0.700 -1.485 2.312
O -0.340 2.750 0.651
F -2.032 -1.303 -0.828
F 2.365 0.915 -0.186
C 0.072 -0.783 0.104
C 0.055 0.628 -0.487
H -0.919 1.117 2.635
C -0.460 -0.613 1.522
C -0.311 1.548 0.670

SMILES: O=C1NC(=O)[C@@H](C(F)F)[C@@H]1CF

---

14
C4H6ClF3
F -1.889 0.412 -1.635
F -0.449 2.000 -1.408
H -0.250 1.180 0.921
C -0.589 0.695 -1.684
H 0.313 -0.372 2.768
H 1.681 -0.244 1.665
C -0.246 0.104 0.742
H 1.258 0.175 -0.813
Cl 0.111 -1.835 -1.142
H 0.640 -1.667 1.618
F -0.175 0.509 -2.935
C 0.218 -0.119 -0.688
C 0.650 -0.588 1.757
H -1.273 -0.247 0.833

SMILES: CC[C@@H](Cl)C(F)(F)F